Geometry, calculated (gas phase, Å, at the energy minimum):

23
C8H11NO3
C -0.3097 -1.7207 1.7677
C 2.1932 0.7160 1.2193
C -0.7215 0.6475 -2.4149
O -0.0186 1.5962 -0.0492
H 1.7131 1.6622 1.4566
H -0.8905 1.7135 -2.2868
C -3.1209 0.1499 -2.5044
H -1.9749 0.0882 -0.7584
H 3.2726 0.8377 1.2288
H 2.1090 -0.1103 3.1674
C -1.8701 -0.1554 -1.8143
O 0.5089 0.2672 -1.7973
C 0.7164 0.8149 -0.5944
H -1.3842 -1.8331 1.7903
H 0.2728 -2.5592 1.4085
H -0.3273 0.2297 2.5234
H -1.6629 -1.2207 -1.9053
O 1.8715 0.3502 -0.1342
H 2.2665 -1.3149 1.8908
H -0.5950 0.4158 -3.4676
C 0.2803 -0.5997 2.1797
C 1.7624 -0.3886 2.1690
N -4.0911 0.4135 -3.0747

Structure: C=CCCOC(=O)OCCC#N

24
C7H13NO3
H -2.4984 2.0232 -3.2837
C -4.0025 0.9148 -2.3515
O 0.5053 0.4954 -0.8767
O 1.3967 -0.2865 0.9225
O -0.5388 -1.1968 0.2038
H -2.1786 0.7945 -0.4700
H -0.8452 -0.5068 -2.0839
C -0.5592 0.5143 -1.8424
N 3.8225 -1.1843 2.0372
C -1.7521 1.3039 -1.3333
H -4.7110 1.0425 -3.1567
H 0.4854 -1.1050 2.5907
H -4.3194 0.3369 -1.4934
H 4.6530 -1.0148 2.5867
H -0.1214 0.9878 -2.7178
C 2.6255 -0.9299 2.8292
H 1.4344 -2.2376 1.6038
C -2.7851 1.4516 -2.4068
H 3.8513 -0.5444 1.2544
C 1.3982 -1.2294 2.0111
H 2.6244 -1.6028 3.6868
H 2.5515 0.0948 3.2097
C 0.3628 -0.4078 0.0925
H -1.3993 2.2864 -1.0122

Structure: C=CCCOC(=O)OCCN

19
C6H9FO3
H 1.7214 -0.6467 -0.8616
H 3.1939 2.0626 -2.9153
C 2.8280 1.2560 -2.2971
C 0.6738 0.7254 0.4073
O -1.9052 0.0128 0.3302
H 0.0941 -0.2234 -1.4108
H 1.5699 1.0606 0.9210
O 0.1292 -0.2962 1.2649
H 3.5129 0.4481 -2.0747
C -1.1621 -0.5330 1.0973
H -0.0379 1.5455 0.3375
C 1.0088 0.1716 -0.9659
C 1.5788 1.2483 -1.8359
H -3.2990 -1.7449 0.9783
C -2.8661 -1.8350 1.9695
H -2.9398 -2.8330 2.3863
O -1.5031 -1.5235 1.9499
F -3.5158 -0.9685 2.8000
H 0.9181 2.0732 -2.0809

Structure: C=CCCOC(=O)OCF

23
C7H9F3O4
H -2.9840 0.0628 -1.0612
O -0.3448 -1.2154 -0.5573
H 0.2060 -1.8389 1.6193
O 1.0673 -0.1393 0.8498
F 3.5665 -2.1101 2.7243
O 2.0851 -2.2237 1.0671
H -0.6907 0.0518 -2.4478
H 1.4597 -0.9986 2.6087
H -3.5186 0.8558 1.1722
H -2.2968 1.9662 -2.6118
O 0.3647 0.9101 -0.8904
F 4.0967 -2.9548 0.8147
C -2.9006 1.4426 0.5084
C 0.2867 -0.2443 -0.2474
C -0.4802 1.0410 -2.0486
C -2.6106 1.0222 -0.7214
H -1.4880 2.7543 -1.2593
C 1.1522 -1.3125 1.6170
H 0.1100 1.6088 -2.7622
C -1.7520 1.7841 -1.6816
C 3.3741 -2.0228 1.4034
F 3.8274 -0.8293 1.0269
H -2.5300 2.3901 0.8773

Structure: C=CCCOC(=O)OCOC(F)(F)F

23
C7H12O3S
O 0.5212 0.3621 -0.9549
H -2.4345 -3.9494 -0.3603
H -2.3382 -4.7571 -1.9351
H -2.7536 -1.3960 -0.1140
C -0.7767 0.2087 -0.7102
C 1.1255 1.4959 -0.3075
C 3.3505 2.4433 2.2223
S -3.0652 -2.5296 -2.2023
C -2.1242 -3.8375 -1.3970
H -1.0601 -3.6270 -1.4533
H 0.5733 0.8885 1.6567
H 1.4453 3.2448 1.9152
H -3.1921 -0.3074 -1.4450
H 3.7443 3.3338 2.6899
O -1.1949 -0.8764 -1.3663
C -2.5895 -1.1681 -1.1656
C 2.0901 2.3805 1.7967
C 1.4849 1.1825 1.1340
H 4.0179 1.5975 2.1190
H 2.1813 0.3442 1.1604
H 0.4439 2.3423 -0.3640
O -1.4644 0.9201 -0.0239
H 2.0154 1.7040 -0.8946

Structure: C=CCCOC(=O)OCSC

26
C10H12O3S
C 0.9445 -0.0557 -1.8783
H 1.9111 -1.0370 -0.2811
H 0.3753 0.3623 -3.9028
H -0.3067 -1.1205 -3.2334
C 1.2259 -1.1097 -1.1140
H 2.6121 -1.9890 3.0028
C 2.0252 0.0705 2.4920
C 1.8595 -1.2624 2.7482
H -2.0468 0.5967 -3.4644
C -0.2749 -0.1294 2.2368
H -1.1202 1.7203 -2.4429
O -1.9446 0.0648 -1.5202
H 1.4027 0.9019 -1.6561
O -1.0918 1.6686 -0.1663
C -0.0466 -0.0873 -3.0006
C 0.7977 0.7193 2.1945
H 0.6986 1.7623 1.9360
C -1.3197 0.6738 -2.6608
C -1.7008 0.1903 1.9451
H -2.3784 -0.3653 2.5867
H 0.7638 -2.0713 -1.2986
H 2.9836 0.5651 2.5159
C -1.6402 0.6121 -0.3453
O -2.0767 -0.2095 0.6117
H -1.8718 1.2573 2.0630
S 0.2194 -1.7281 2.6323

Structure: C=CCCOC(=O)OCc1cccs1